# Bonds broken and formed, calculated (gas phase, 298.15 K, bond dissociation enthalpies in kcal/mol, from a machine-learned potential, ±0.5 kcal/mol)

C=CCNC(=O)OCF + BrBr -> O=C(NCBr)OCF + C=CBr: ΔH -4.2 kcal/mol
  broken: C-C in C=CCNC(=O)OCF 94.5, Br-Br in BrBr 46.0
  formed: C-Br in O=C(NCBr)OCF 64.9, C-Br in C=CBr 79.8

CCCC(=O)CF + Br -> CC(Br)CC(=O)CF + [H][H]: ΔH 11.7 kcal/mol
  broken: C-H in CCCC(=O)CF 99.0, Br-H in Br 87.2
  formed: C-Br in CC(Br)CC(=O)CF 70.4, H-H in [H][H] 104.1

CCCC#CCO + BrBr -> CCCBr + OCC#CBr: ΔH 4.1 kcal/mol
  broken: C-C in CCCC#CCO 125.0, Br-Br in BrBr 46.0
  formed: C-Br in CCCBr 71.4, C-Br in OCC#CBr 95.5